**Conformers, calculated (isolated molecules, atoms numbered as in the SMILES, hydrogens last, ±0.1 kcal/mol)**

O=C(O)C[P@H]C(F)F:

conformer	shape	relative energy (kcal/mol)
1	O1-C2-O3-H9 1°; O1-C2-C4-P5 24°; C2-C4-P5-C6 -75°; C4-P5-C6-F7 -162°	0.00
2	O1-C2-O3-H9 0°; O1-C2-C4-P5 -3°; C2-C4-P5-C6 57°; C4-P5-C6-F7 61°	0.47
3	O1-C2-O3-H9 -1°; O1-C2-C4-P5 -16°; C2-C4-P5-C6 166°; C4-P5-C6-F7 71°	0.90
4	O1-C2-O3-H9 -2°; O1-C2-C4-P5 49°; C2-C4-P5-C6 66°; C4-P5-C6-F7 -43°	1.00
5	O1-C2-O3-H9 -3°; O1-C2-C4-P5 80°; C2-C4-P5-C6 50°; C4-P5-C6-F7 -70°	1.35

C#Cc1coc(S)n1:

conformer	shape	relative energy (kcal/mol)
1	O5-C6-S7-H11 180°	0.00
2	O5-C6-S7-H11 2°	0.53

CP(C)c1cccc(-c2ccc(F)cc2)c1:

conformer	shape	relative energy (kcal/mol)
1	C1-P2-C4-C5 -134°; C7-C8-C9-C10 -40°	0.00
2	C1-P2-C4-C5 -49°; C7-C8-C9-C10 -141°	0.04
3	C1-P2-C4-C5 172°; C7-C8-C9-C10 -40°	0.10
4	C1-P2-C4-C5 23°; C7-C8-C9-C10 -141°	0.28